A molecule relaxed and distorted: computed positions (pm); atoms in the order of the SMILES, hydrogens last

# C#CC/C(O)=C\N(C)C

Relaxed:
atom x y z
C1 34.5 -190.5 355.0
C2 -6.2 -116.5 269.0
C3 -58.2 -34.4 159.5
C4 -44.9 -105.0 27.3
O5 -80.2 -236.7 24.5
C6 -7.3 -44.5 -85.4
N7 21.4 94.8 -90.1
C8 152.4 117.8 -149.4
C9 -81.0 166.6 -165.1
H10 71.7 -252.8 432.5
H11 -6.1 60.8 153.2
H12 -163.7 -13.5 179.0
H13 -68.0 -273.0 112.8
H14 -1.2 -102.5 -177.5
H15 228.4 67.4 -90.2
H16 158.2 80.5 -252.8
H17 173.6 224.6 -150.2
H18 -86.9 133.4 -269.8
H19 -178.0 150.6 -118.5
H20 -58.5 273.2 -164.0

1571 zJ higher:
atom x y z
C1 25.3 -185.5 356.8
C2 -16.6 -125.3 278.8
C3 -62.1 -24.7 165.5
C4 -51.8 -105.0 20.4
O5 -73.6 -230.8 44.5
C6 -14.3 -37.0 -93.1
N7 8.0 85.2 -83.1
C8 152.8 105.0 -148.6
C9 -73.2 182.9 -170.8
H10 80.3 -241.7 437.7
H11 -19.4 47.1 151.0
H12 -150.0 -9.0 168.9
H13 -65.3 -285.3 115.9
H14 10.1 -107.8 -165.6
H15 235.7 80.2 -92.9
H16 176.0 66.2 -240.8
H17 194.2 216.2 -125.9
H18 -101.3 137.0 -253.1
H19 -204.6 140.7 -110.2
H20 -59.1 285.7 -151.7